# Bonds broken and formed (computed, gas phase, 298.15 K, bond dissociation enthalpies in kJ/mol, ±2 kJ/mol)

N#CC(N)C(=O)O + hydrogen bromide, Br -> NC(Br)C(=O)O + hydrogen cyanide, C#N
Broken: C-C in N#CC(N)C(=O)O 393.7, Br-H in hydrogen bromide, Br 364.7
Formed: C-Br in NC(Br)C(=O)O 218.8, C-H in hydrogen cyanide, C#N 528.3
ΔH = 758.4 - 747.1 = 11.3 kJ/mol

N#CCNC(CF)C(=O)O + ammonia, N -> NCF + N#CCNCC(=O)O
Broken: C-C in N#CCNC(CF)C(=O)O 302.5, N-H in ammonia, N 448.6
Formed: C-N in NCF 401.0, C-H in N#CCNCC(=O)O 344.4
ΔH = 751.1 - 745.4 = 5.7 kJ/mol